## Calculated conformers (isolated molecules, atoms numbered as in the SMILES, hydrogens last, from a machine-learned potential, ±0.004 eV)

### C[Si](C)(C)[C@]12CCCC[C@H](C(F)F)C[C@@H]1OC[C@H](B(O)O)CN2

conformer	shape	relative energy (eV)
1	C1-Si2-C5-C6 -165°; C9-C10-C11-F12 -59°; C17-C18-B19-O20 7°; C18-B19-O20-H49 178°; C18-B19-O21-H50 2°	0.000
2	C1-Si2-C5-C6 74°; C9-C10-C11-F12 -59°; C17-C18-B19-O20 -97°; C18-B19-O20-H49 -3°; C18-B19-O21-H50 3°	0.114
3	C1-Si2-C5-C6 -164°; C9-C10-C11-F12 176°; C17-C18-B19-O20 -58°; C18-B19-O20-H49 1°; C18-B19-O21-H50 -3°	0.134
4	C1-Si2-C5-C6 -150°; C9-C10-C11-F12 61°; C17-C18-B19-O20 172°; C18-B19-O20-H49 179°; C18-B19-O21-H50 -180°	0.176
5	C1-Si2-C5-C6 -81°; C9-C10-C11-F12 60°; C17-C18-B19-O20 -20°; C18-B19-O20-H49 -178°; C18-B19-O21-H50 177°	0.182

### C[Si](C)(C)[C@]12CCCC[C@H](C(F)F)C[C@@H]1OC[C@@H](B(O)O)CN2

conformer	shape	relative energy (eV)
1	C1-Si2-C5-C6 35°; C9-C10-C11-F12 55°; C17-C18-B19-O20 -72°; C18-B19-O20-H49 177°; C18-B19-O21-H50 -1°; hydrogen bond O21-H···N23 1.81 Å	0.000
2	C1-Si2-C5-C6 36°; C9-C10-C11-F12 54°; C17-C18-B19-O20 -72°; C18-B19-O20-H49 -4°; C18-B19-O21-H50 -1°; hydrogen bond O21-H···N23 1.82 Å	0.131
3	C1-Si2-C5-C6 155°; C9-C10-C11-F12 55°; C17-C18-B19-O20 -104°; C18-B19-O20-H49 -1°; C18-B19-O21-H50 3°; hydrogen bond O21-H···N23 1.99 Å	0.135
4	C1-Si2-C5-C6 -83°; C9-C10-C11-F12 55°; C17-C18-B19-O20 -23°; C18-B19-O20-H49 -179°; C18-B19-O21-H50 178°	0.308
5	C1-Si2-C5-C6 -33°; C9-C10-C11-F12 -67°; C17-C18-B19-O20 2°; C18-B19-O20-H49 -178°; C18-B19-O21-H50 -178°	0.323

### C[Si](C)(C)[C@]12CCCC[C@@H](C(F)F)C[C@H]1OC[C@H](B(O)O)CN2

conformer	shape	relative energy (eV)
1	C1-Si2-C5-C6 -163°; C9-C10-C11-F12 -169°; C17-C18-B19-O20 -152°; C18-B19-O20-H49 -177°; C18-B19-O21-H50 178°	0.000
2	C1-Si2-C5-C6 167°; C9-C10-C11-F12 67°; C17-C18-B19-O20 -155°; C18-B19-O20-H49 -177°; C18-B19-O21-H50 178°	0.017
3	C1-Si2-C5-C6 37°; C9-C10-C11-F12 -64°; C17-C18-B19-O20 -27°; C18-B19-O20-H49 2°; C18-B19-O21-H50 -4°	0.024
4	C1-Si2-C5-C6 42°; C9-C10-C11-F12 60°; C17-C18-B19-O20 6°; C18-B19-O20-H49 179°; C18-B19-O21-H50 -178°	0.083
5	C1-Si2-C5-C6 -168°; C9-C10-C11-F12 -59°; C17-C18-B19-O20 -167°; C18-B19-O20-H49 -177°; C18-B19-O21-H50 179°	0.137

### C[Si](C)(C)[C@]12CCCC[C@@]1(NCCN)OCSC2

conformer	shape	relative energy (eV)
1	C1-Si2-C5-C6 157°; C9-C10-N11-C12 52°; C10-N11-C12-C13 170°; N11-C12-C13-N14 -65°; C12-C13-N14-H41 173°; Si2 on C5 equatorial; C18 on C5 axial; N11 on C10 axial; O15 on C10 equatorial; Si2 on C5 axial; C6 on C5 equatorial; C9 on C10 axial; N11 on C10 equatorial	0.000
2	C1-Si2-C5-C6 -47°; C9-C10-N11-C12 65°; C10-N11-C12-C13 164°; N11-C12-C13-N14 -61°; C12-C13-N14-H41 -75°; hydrogen bond N11-H···N14 2.30 Å	0.023
3	C1-Si2-C5-C6 33°; C9-C10-N11-C12 37°; C10-N11-C12-C13 81°; N11-C12-C13-N14 -80°; C12-C13-N14-H41 -169°; Si2 on C5 equatorial; C18 on C5 axial; N11 on C10 axial; O15 on C10 equatorial; Si2 on C5 axial; C6 on C5 equatorial; C9 on C10 axial; N11 on C10 equatorial; hydrogen bond N14-H···O15 2.09 Å	0.086
4	C1-Si2-C5-C6 156°; C9-C10-N11-C12 61°; C10-N11-C12-C13 106°; N11-C12-C13-N14 179°; C12-C13-N14-H41 -172°; Si2 on C5 equatorial; C18 on C5 axial; N11 on C10 axial; O15 on C10 equatorial; Si2 on C5 axial; C6 on C5 equatorial; C9 on C10 axial; N11 on C10 equatorial	0.105
5	C1-Si2-C5-C6 32°; C9-C10-N11-C12 44°; C10-N11-C12-C13 75°; N11-C12-C13-N14 171°; C12-C13-N14-H41 -71°; Si2 on C5 equatorial; C18 on C5 axial; N11 on C10 axial; O15 on C10 equatorial; Si2 on C5 axial; C6 on C5 equatorial; C9 on C10 axial; N11 on C10 equatorial	0.113